Conformers, computed (isolated molecules, atoms numbered as in the SMILES, hydrogens last, from a machine-learned potential, ±0.4 kJ/mol)

COC(=O)/C=C/C=C\OC(F)(F)F:

conformer: shape, relative energy (kJ/mol)
- 1: C1-O2-C3-O4 0°; O2-C3-C5-C6 180°; C5-C6-C7-C8 -180°; C7-C8-O9-C10 -180°; C8-O9-C10-F11 -180°, 0.0
- 2: C1-O2-C3-O4 0°; O2-C3-C5-C6 180°; C5-C6-C7-C8 179°; C7-C8-O9-C10 173°; C8-O9-C10-F11 59°, 0.1
- 3: C1-O2-C3-O4 0°; O2-C3-C5-C6 0°; C5-C6-C7-C8 -180°; C7-C8-O9-C10 -180°; C8-O9-C10-F11 60°, 1.9
- 4: C1-O2-C3-O4 0°; O2-C3-C5-C6 -180°; C5-C6-C7-C8 0°; C7-C8-O9-C10 -179°; C8-O9-C10-F11 -60°, 8.7

COC(=O)/C=C\C=C/OC(F)(F)F:

- 1: C1-O2-C3-O4 0°; O2-C3-C5-C6 -180°; C5-C6-C7-C8 -180°; C7-C8-O9-C10 -180°; C8-O9-C10-F11 61°, 0.0
- 2: C1-O2-C3-O4 0°; O2-C3-C5-C6 -1°; C5-C6-C7-C8 180°; C7-C8-O9-C10 177°; C8-O9-C10-F11 -60°, 7.9
- 3: C1-O2-C3-O4 0°; O2-C3-C5-C6 180°; C5-C6-C7-C8 180°; C7-C8-O9-C10 -1°; C8-O9-C10-F11 -179°, 24.4
- 4: C1-O2-C3-O4 1°; O2-C3-C5-C6 168°; C5-C6-C7-C8 -47°; C7-C8-O9-C10 169°; C8-O9-C10-F11 -57°, 24.4

OCCC=C=CCc1ccc(F)cc1:

- 1: H15-O1-C2-C3 57°; O1-C2-C3-C4 -70°; C2-C3-C4-C5 -13°; C5-C6-C7-C8 -2°; C6-C7-C8-C9 75°, 0.0
- 2: H15-O1-C2-C3 -48°; O1-C2-C3-C4 64°; C2-C3-C4-C5 -108°; C5-C6-C7-C8 3°; C6-C7-C8-C9 -93°, 4.5
- 3: H15-O1-C2-C3 49°; O1-C2-C3-C4 -64°; C2-C3-C4-C5 104°; C5-C6-C7-C8 -115°; C6-C7-C8-C9 -104°, 6.6
- 4: H15-O1-C2-C3 73°; O1-C2-C3-C4 -60°; C2-C3-C4-C5 -107°; C5-C6-C7-C8 -119°; C6-C7-C8-C9 -122°, 11.2
- 5: H15-O1-C2-C3 71°; O1-C2-C3-C4 -59°; C2-C3-C4-C5 -104°; C5-C6-C7-C8 -123°; C6-C7-C8-C9 77°, 11.7